Enthalpies of isomers of C15H21FN2O4S2, computed (gas phase, 298.15 K, ±1.4 kJ/mol):

isomer,relative enthalpy (kJ/mol)
CS(=O)(=O)[C@H]1CC[C@@H](N(O)/C=C/c2cnoc2)C[C@H]2[C@@H]1SC[C@@H]2F,0
CS(=O)(=O)[C@H]1CC[C@H](N(O)/C=C/c2cnoc2)C[C@H]2[C@@H]1SC[C@H]2F,0
CS(=O)(=O)[C@H]1CC[C@H](N(O)/C=C\c2cnoc2)C[C@H]2[C@H]1SC[C@@H]2F,7
CS(=O)(=O)[C@H]1CC[C@H](N(O)/C=C\c2cnoc2)C[C@@H]2[C@H]1SC[C@@H]2F,12